**Electron affinities of radicals (computed, gas phase, 298.15 K, ±1.9 kJ/mol)**

| radical | anion | electron affinity (kJ/mol) |
| --- | --- | --- |
| COC(O)(CO)C[S] | COC(O)(CO)C[S-] | 265.5 |
| COC([O])(CN)C(N)=O | COC([O-])(CN)C(N)=O | 266.9 |
| COC([O])(CO)CS | COC([O-])(CO)CS | 308.5 |
| COC(O)(CN)C([NH])=O | COC(O)(CN)C([NH-])=O | 333.7 |
| COC([O])(C#N)CO | COC([O-])(C#N)CO | 366.9 |